Conformers (computed, gas phase, atoms numbered as in the SMILES, hydrogens last, machine-learned potential, ±0.004 eV):

CC(C)(C[N+](=O)[O-])[C@]1(Cl)NCN[C@]1(C#N)[Si](C)(C)C:

conformer: shape | relative energy (eV)
1: C1-C2-C4-N5 -160°; C2-C4-N5-O6 -76°; C1-C2-C8-Cl9 -70°; N12-C13-Si16-C17 -62°; hydrogen bond N10-H···O6 1.98 Å | 0.000
2: C1-C2-C4-N5 -72°; C2-C4-N5-O6 87°; C1-C2-C8-Cl9 50°; N12-C13-Si16-C17 57° | 0.046
3: C1-C2-C4-N5 -58°; C2-C4-N5-O6 -87°; C1-C2-C8-Cl9 169°; N12-C13-Si16-C17 170° | 0.054
4: C1-C2-C4-N5 56°; C2-C4-N5-O6 -33°; C1-C2-C8-Cl9 43°; N12-C13-Si16-C17 174° | 0.090
5: C1-C2-C4-N5 56°; C2-C4-N5-O6 88°; C1-C2-C8-Cl9 48°; N12-C13-Si16-C17 -59° | 0.167

CC(C)(C[N+](=O)[O-])[C@]1(Cl)NCN[C@@]1(C#N)[Si](C)(C)C:

1: C1-C2-C4-N5 -41°; C2-C4-N5-O6 -78°; C1-C2-C8-Cl9 61°; N12-C13-Si16-C17 52° | 0.000
2: C1-C2-C4-N5 179°; C2-C4-N5-O6 125°; C1-C2-C8-Cl9 -73°; N12-C13-Si16-C17 -84° | 0.008
3: C1-C2-C4-N5 39°; C2-C4-N5-O6 -101°; C1-C2-C8-Cl9 166°; N12-C13-Si16-C17 158° | 0.023
4: C1-C2-C4-N5 -76°; C2-C4-N5-O6 -103°; C1-C2-C8-Cl9 -71°; N12-C13-Si16-C17 41° | 0.038
5: C1-C2-C4-N5 74°; C2-C4-N5-O6 96°; C1-C2-C8-Cl9 -171°; N12-C13-Si16-C17 -155° | 0.093

OCCc1ccnc(/C=N/O)c1:

1: H13-O1-C2-C3 -64°; O1-C2-C3-C4 63°; C2-C3-C4-C5 -94°; N7-C8-C9-N10 178°; C9-N10-O11-H21 179° | 0.000
2: H13-O1-C2-C3 -173°; O1-C2-C3-C4 67°; C2-C3-C4-C5 -80°; N7-C8-C9-N10 -178°; C9-N10-O11-H21 -180° | 0.033
3: H13-O1-C2-C3 178°; O1-C2-C3-C4 179°; C2-C3-C4-C5 -92°; N7-C8-C9-N10 180°; C9-N10-O11-H21 -180° | 0.037
4: H13-O1-C2-C3 169°; O1-C2-C3-C4 -68°; C2-C3-C4-C5 -96°; N7-C8-C9-N10 -179°; C9-N10-O11-H21 -180° | 0.050
5: H13-O1-C2-C3 63°; O1-C2-C3-C4 69°; C2-C3-C4-C5 -18°; N7-C8-C9-N10 -179°; C9-N10-O11-H21 180° | 0.084

C[C@H]1CCCC[C@H]1Oc1cnncn1:

1: C6-C7-O8-C9 -82°; C7-O8-C9-C10 180°; C1 on C2 equatorial; O8 on C7 axial | 0.000
2: C6-C7-O8-C9 -130°; C7-O8-C9-C10 -179°; C1 on C2 equatorial; O8 on C7 axial | 0.034
3: C6-C7-O8-C9 -156°; C7-O8-C9-C10 -179°; C1 on C2 axial; O8 on C7 equatorial | 0.052

C[C@H]1CCCC[C@@H]1Oc1cnncn1:

1: C6-C7-O8-C9 84°; C7-O8-C9-C10 -179°; C1 on C2 equatorial; O8 on C7 equatorial | 0.000
2: C6-C7-O8-C9 130°; C7-O8-C9-C10 -180°; C1 on C2 equatorial; O8 on C7 equatorial | 0.033
3: C6-C7-O8-C9 156°; C7-O8-C9-C10 180°; C1 on C2 axial; O8 on C7 axial | 0.075
4: C6-C7-O8-C9 80°; C7-O8-C9-C10 -179°; C1 on C2 axial; O8 on C7 axial | 0.081
5: C6-C7-O8-C9 -66°; C7-O8-C9-C10 180°; C1 on C2 equatorial; O8 on C7 equatorial | 0.127

CP(C)[C@H]1CCCC[C@H](NS(=O)(=O)[C@H]2CCCOC2)C1:

1: C1-P2-C4-C5 -169°; C8-C9-N10-S11 147°; C9-N10-S11-O12 140°; N10-S11-C14-C15 63°; S11 on C14 axial | 0.000
2: C1-P2-C4-C5 -168°; C8-C9-N10-S11 149°; C9-N10-S11-O12 144°; N10-S11-C14-C15 176°; S11 on C14 axial | 0.013
3: C1-P2-C4-C5 -82°; C8-C9-N10-S11 159°; C9-N10-S11-O12 6°; N10-S11-C14-C15 -63°; S11 on C14 equatorial | 0.014
4: C1-P2-C4-C5 54°; C8-C9-N10-S11 87°; C9-N10-S11-O12 -142°; N10-S11-C14-C15 -59°; S11 on C14 equatorial | 0.025
5: C1-P2-C4-C5 165°; C8-C9-N10-S11 151°; C9-N10-S11-O12 151°; N10-S11-C14-C15 -61°; S11 on C14 axial | 0.049